Bonds broken and formed, computed (isolated molecules, 298.15 K, bond dissociation enthalpies in kJ/mol, machine-learned potential, ±2 kJ/mol)

CC(CCC#N)C1CC1 + F -> CF + N#CCCCC1CC1
Broken: C-C in CC(CCC#N)C1CC1 366.1, F-H in F 570.3
Formed: C-F in CF 461.5, C-H in N#CCCCC1CC1 407.8
ΔH = 936.4 - 869.3 = 67.1 kJ/mol